Calculated conformers (isolated molecules, atoms numbered as in the SMILES, hydrogens last, from a machine-learned potential, ±0.004 eV)

**CC(=O)ON[C@H](Cc1ccccc1)C(=O)O**

conformer	shape	ΔE (eV)
1	C1-C2-O4-N5 -176°; C2-O4-N5-C6 -135°; O4-N5-C6-C7 177°; N5-C6-C7-C8 -179°; C6-C7-C8-C9 -80°; hydrogen bond N5-H···O3 2.03 Å	0.000
2	C1-C2-O4-N5 179°; C2-O4-N5-C6 93°; O4-N5-C6-C7 -153°; N5-C6-C7-C8 -54°; C6-C7-C8-C9 -80°	0.012
3	C1-C2-O4-N5 180°; C2-O4-N5-C6 -137°; O4-N5-C6-C7 -176°; N5-C6-C7-C8 73°; C6-C7-C8-C9 92°; hydrogen bond N5-H···O3 2.05 Å	0.026
4	C1-C2-O4-N5 180°; C2-O4-N5-C6 -88°; O4-N5-C6-C7 -77°; N5-C6-C7-C8 -66°; C6-C7-C8-C9 -101°	0.057
5	C1-C2-O4-N5 179°; C2-O4-N5-C6 112°; O4-N5-C6-C7 -61°; N5-C6-C7-C8 -179°; C6-C7-C8-C9 96°; hydrogen bond N5-H···O3 2.03 Å	0.063

**SC1=CCC1**

conformer	shape	ΔE (eV)
1	H6-S1-C2-C3 0°	0.000
2	H6-S1-C2-C3 -179°	0.004

**O=S(=O)(c1cnc(NO)nc1O)c1ccnc2ccccc12**

conformer	shape	ΔE (eV)
1	O1-S2-C4-C5 -46°; N6-C7-N8-O9 167°; C7-N8-O9-H25 9°; N10-C11-O12-H26 176°; O1-S2-C13-C14 0°; hydrogen bond O9-H···N10 1.97 Å; hydrogen bond O12-H···O3 1.74 Å	0.000
2	O1-S2-C4-C5 -155°; N6-C7-N8-O9 -168°; C7-N8-O9-H25 -12°; N10-C11-O12-H26 170°; O1-S2-C13-C14 -11°; hydrogen bond O9-H···N10 1.98 Å; hydrogen bond O12-H···O1 1.79 Å	0.029
3	O1-S2-C4-C5 -155°; N6-C7-N8-O9 -167°; C7-N8-O9-H25 -13°; N10-C11-O12-H26 170°; O1-S2-C13-C14 -10°; hydrogen bond O9-H···N10 1.98 Å; hydrogen bond O12-H···O1 1.80 Å	0.029
4	O1-S2-C4-C5 -179°; N6-C7-N8-O9 -16°; C7-N8-O9-H25 13°; N10-C11-O12-H26 177°; O1-S2-C13-C14 129°; hydrogen bond O9-H···N6 1.97 Å; hydrogen bond O12-H···O1 1.75 Å	0.030

**CC(=O)[C@H]1CS[C@H](F)O[C@]1(O)NO**

conformer	shape	ΔE (eV)
1	C1-C2-C4-C5 119°; O9-C10-O11-H21 158°; O9-C10-N12-O13 -53°; C10-N12-O13-H23 51°; C2 on C4 equatorial; F8 on C7 equatorial; O11 on C10 axial; N12 on C10 equatorial; hydrogen bond O11-H···O3 1.88 Å	0.000
2	C1-C2-C4-C5 -110°; O9-C10-O11-H21 -68°; O9-C10-N12-O13 64°; C10-N12-O13-H23 -103°; C2 on C4 axial; F8 on C7 axial; O11 on C10 equatorial; N12 on C10 axial	0.111
3	C1-C2-C4-C5 37°; O9-C10-O11-H21 -76°; O9-C10-N12-O13 73°; C10-N12-O13-H23 -100°; C2 on C4 equatorial; F8 on C7 equatorial; O11 on C10 axial; N12 on C10 equatorial; hydrogen bond O11-H···O13 2.08 Å; hydrogen bond N12-H···O3 1.99 Å	0.124
4	C1-C2-C4-C5 179°; O9-C10-O11-H21 -62°; O9-C10-N12-O13 62°; C10-N12-O13-H23 127°	0.136
5	C1-C2-C4-C5 -76°; O9-C10-O11-H21 -80°; O9-C10-N12-O13 59°; C10-N12-O13-H23 -58°; C2 on C4 equatorial; F8 on C7 equatorial; O11 on C10 axial; N12 on C10 equatorial; hydrogen bond O11-H···O13 2.17 Å	0.195

**CC(=O)[C@H]1CS[C@H](F)O[C@@]1(O)NO**

conformer	shape	ΔE (eV)
1	C1-C2-C4-C5 48°; O9-C10-O11-H21 60°; O9-C10-N12-O13 -67°; C10-N12-O13-H23 -125°; C2 on C4 axial; F8 on C7 axial; O11 on C10 axial; N12 on C10 equatorial; hydrogen bond N12-H···O3 2.11 Å	0.000
2	C1-C2-C4-C5 157°; O9-C10-O11-H21 -46°; O9-C10-N12-O13 58°; C10-N12-O13-H23 106°; hydrogen bond O13-H···O3 2.20 Å	0.017
3	C1-C2-C4-C5 117°; O9-C10-O11-H21 65°; O9-C10-N12-O13 61°; C10-N12-O13-H23 -103°; hydrogen bond N12-H···O3 2.15 Å	0.101
4	C1-C2-C4-C5 -7°; O9-C10-O11-H21 -131°; O9-C10-N12-O13 -171°; C10-N12-O13-H23 54°; C2 on C4 equatorial; F8 on C7 equatorial; O11 on C10 equatorial; N12 on C10 axial; hydrogen bond O11-H···O3 1.88 Å	0.125
5	C1-C2-C4-C5 101°; O9-C10-O11-H21 -8°; O9-C10-N12-O13 -66°; C10-N12-O13-H23 -49°; C2 on C4 equatorial; F8 on C7 equatorial; O11 on C10 equatorial; N12 on C10 axial; hydrogen bond N12-H···O3 2.05 Å; hydrogen bond O13-H···O11 2.20 Å	0.130

**CC(=O)[C@H]1CS[C@@H](F)O[C@]1(O)NO**

conformer	shape	ΔE (eV)
1	C1-C2-C4-C5 -18°; O9-C10-O11-H21 -54°; O9-C10-N12-O13 -67°; C10-N12-O13-H23 103°; C2 on C4 equatorial; F8 on C7 axial; O11 on C10 axial; N12 on C10 equatorial; hydrogen bond N12-H···O3 2.19 Å	0.000
2	C1-C2-C4-C5 37°; O9-C10-O11-H21 76°; O9-C10-N12-O13 171°; C10-N12-O13-H23 -50°; C2 on C4 axial; F8 on C7 equatorial; O11 on C10 equatorial; N12 on C10 axial; hydrogen bond O11-H···O3 1.79 Å; hydrogen bond O13-H···O11 2.17 Å	0.004
3	C1-C2-C4-C5 40°; O9-C10-O11-H21 98°; O9-C10-N12-O13 166°; C10-N12-O13-H23 -46°; hydrogen bond O11-H···O3 1.74 Å; hydrogen bond O13-H···O11 2.08 Å	0.014
4	C1-C2-C4-C5 -19°; O9-C10-O11-H21 -75°; O9-C10-N12-O13 76°; C10-N12-O13-H23 -108°; hydrogen bond O11-H···O13 2.08 Å; hydrogen bond N12-H···O3 2.28 Å	0.069
5	C1-C2-C4-C5 40°; O9-C10-O11-H21 72°; O9-C10-N12-O13 180°; C10-N12-O13-H23 134°; C2 on C4 axial; F8 on C7 equatorial; O11 on C10 equatorial; N12 on C10 axial; hydrogen bond O11-H···O3 1.82 Å	0.084